Computed tautomeric equilibria (gas phase, 298.15 K, from a machine-learned potential, ±0.3 kcal/mol)

tautomer A: tautomer B | ΔH (A to B) (kcal/mol) | ΔG (A to B) (kcal/mol)
[O-][N+](O)=C=CO: O=CC[N+](=O)[O-] | -43.2 | -43.2
O=CC=[N+]([O-])O: O=CC[N+](=O)[O-] | -2.6 | -4.5
O=[N+]([O-])C=CO: O=CC[N+](=O)[O-] | 2.0 | 0.3